Computed geometry and vibrations (gas phase, Å, at the energy minimum)

CN(C)CNS(=O)(=O)CF, C4H11FN2O2S:

21
CN(C)CNS(=O)(=O)CF
C 1.899 -0.904 -1.115
N 0.874 -0.096 -0.473
C 1.258 1.306 -0.477
C 0.652 -0.577 0.878
N -0.528 -0.028 1.510
S -2.016 -0.468 1.042
O -2.922 0.113 1.973
O -1.987 -1.866 0.763
C -2.297 0.303 -0.546
F -2.144 1.662 -0.430
H 2.871 -0.830 -0.604
H 1.591 -1.948 -1.125
H 2.029 -0.571 -2.142
H 1.394 1.641 -1.503
H 2.196 1.476 0.072
H 0.471 1.912 -0.032
H 0.529 -1.657 0.842
H 1.499 -0.344 1.539
H -0.488 0.899 1.904
H -3.320 0.069 -0.836
H -1.559 -0.091 -1.238

Harmonic vibrations (cm^-1): 50, 74, 87, 130, 182, 219, 246, 260, 280, 335, 344, 396, 404, 429, 454, 516, 572, 615, 757, 860, 872, 971, 1044, 1060, 1070, 1095, 1118, 1137, 1192, 1198, 1243, 1258, 1309, 1330, 1369, 1404, 1420, 1445, 1463, 1465, 1479, 1496, 1497, 1507, 1514, 1520, 2949, 2954, 2968, 3085, 3085, 3093, 3121, 3133, 3137, 3171, 3617
Zero-point energy: 107.2 kcal/mol
Entropy at 298.15 K (vibrations below 60 cm^-1 counted as 60): 438.5 J/(mol K)
Rotational constants (GHz): 1.802, 0.838, 0.710

CP(C)c1cc(CO)no1, C6H10NO2P:

20
CP(C)c1cc(CO)no1
C -0.611 2.825 -0.370
P -1.306 1.288 -1.098
C -2.797 1.109 -0.038
C -0.232 0.075 -0.273
C 0.495 -0.957 -0.772
C 1.111 -1.538 0.371
C 2.044 -2.703 0.442
O 3.216 -2.489 -0.327
N 0.785 -0.900 1.467
O -0.071 0.124 1.073
H 0.368 3.024 -0.802
H -0.524 2.760 0.713
H -1.271 3.653 -0.629
H -2.560 1.204 1.020
H -3.511 1.881 -0.320
H -3.257 0.139 -0.220
H 0.586 -1.257 -1.800
H 1.570 -3.584 0.016
H 2.274 -2.906 1.489
H 3.691 -1.749 0.057

Harmonic vibrations (cm^-1): 28, 54, 90, 135, 155, 195, 205, 233, 269, 302, 343, 389, 414, 475, 655, 669, 689, 726, 764, 832, 841, 896, 916, 940, 967, 975, 987, 1012, 1085, 1095, 1204, 1221, 1318, 1333, 1370, 1413, 1462, 1465, 1471, 1477, 1484, 1493, 1509, 1605, 3037, 3039, 3056, 3118, 3128, 3129, 3136, 3137, 3278, 3839
Zero-point energy: 98.7 kcal/mol
Entropy at 298.15 K (vibrations below 60 cm^-1 counted as 60): 441.6 J/(mol K)
Rotational constants (GHz): 2.903, 0.554, 0.538